**Geometry, computed (gas phase, Å, at the energy minimum)**

O=[N+]([O-])C1COOC1, C3H5NO4:

Rotational constants (GHz): 4.266, 1.687, 1.352

13
C3H5NO4
O -0.3047 -1.9648 1.4459
H 0.4479 2.1069 -0.0558
C -0.2901 1.3062 -0.1025
N -0.6610 -0.8150 1.2409
H 1.1468 0.1650 1.0973
C 0.3003 0.0134 0.4339
O 0.5809 0.2721 -1.8626
H -1.2122 1.5874 0.3958
O -1.6896 -0.3093 1.6515
O -0.6057 1.0081 -1.4535
H -0.0512 -1.5309 -1.0508
C 0.6612 -0.7287 -0.8616
H 1.6772 -1.1104 -0.8784

Fc1nccnc1/C=C\c1cncs1, C9H6FN3S:

Rotational constants (GHz): 1.586, 0.357, 0.291

20
C9H6FN3S
C -0.5220 -1.5640 1.0439
C 1.6716 2.3134 -0.4382
H 1.9994 0.7522 1.6631
C 0.4990 2.7070 -2.3029
N -0.0685 0.8270 -0.9677
F 2.6544 2.6617 0.3902
H -0.4302 -2.9691 2.6923
S -1.5431 -1.4601 -0.3480
H 0.9768 -1.1227 2.4303
H -1.0732 1.2934 -2.7087
C 0.9102 1.1663 -0.1322
H 0.3329 3.3243 -3.1736
H -3.1751 -3.2805 -0.4098
N -1.9406 -3.4132 1.2843
C 1.1855 0.3830 1.0566
C -0.9082 -2.6722 1.7704
C 0.5703 -0.7337 1.5027
N 1.4929 3.0724 -1.4777
C -2.3594 -2.8744 0.1693
C -0.2729 1.5892 -2.0443

FC(F)c1nc2c([nH]1)CO[C@@H](Cl)[C@H]2C[C@@H]1CCSS1, C11H13ClF2N2OS2:

Rotational constants (GHz): 0.373, 0.174, 0.136

32
C11H13ClF2N2OS2
C -0.9675 -0.9487 0.6001
H -2.5508 -2.3695 -0.6436
C 0.6448 0.9774 0.2502
H 1.7350 3.8561 -0.4747
Cl -1.8855 1.5034 2.2384
H -2.5405 -4.7218 -0.8552
H 0.1491 3.4159 2.2287
C 1.2423 2.0644 -1.4804
S -0.8930 -4.4941 0.8595
H 0.9501 -0.7176 1.5012
H -0.4709 -0.0526 3.2701
N 1.3964 2.9115 -0.4261
S 0.6521 -3.2149 0.4183
F 2.8333 2.9024 -2.9729
H -1.6246 -2.5546 -2.1282
C 1.5539 2.4468 -2.8785
H -0.8866 -4.7564 -1.5106
H -1.7018 -0.3231 0.0888
C 0.9355 2.6668 2.1017
H 1.8753 3.0760 2.4675
H 1.4205 1.6052 -3.5521
O 0.6625 1.5445 2.9364
C -0.4466 -1.9907 -0.3863
F 0.7598 3.4750 -3.2841
C -1.5546 -4.2606 -0.8087
N 0.7903 0.8879 -1.1161
H -1.4916 -1.4707 1.4063
H 0.1804 -1.5055 -1.1327
C -0.2968 0.6543 2.4654
C -1.6169 -2.7523 -1.0560
C 1.0187 2.2116 0.6896
C 0.1279 -0.0662 1.1837

CS(=O)(=O)[C@@H]1CCCC[C@@H]1CO, C8H16O3S:

Rotational constants (GHz): 1.011, 0.872, 0.592

28
C8H16O3S
H -0.6857 1.5870 1.2781
C 1.6732 1.7740 -0.1286
O -1.8536 -0.4974 2.5584
H 1.3634 1.8042 -2.2670
C -0.4821 -0.1847 2.4278
H 1.6512 1.3941 1.9956
C -0.1684 0.6261 1.1731
H 2.7513 1.9238 -0.1878
C 1.1564 1.1498 -1.4194
H -0.7362 0.4927 -2.2591
C -1.0076 -2.1051 -1.9433
O -1.1800 -2.4294 0.6049
H -1.8446 0.0337 -0.0371
C -0.7562 0.0472 -0.1300
C -0.3469 0.9084 -1.3298
H -1.9889 -1.3118 2.0619
H 0.1278 -1.0916 2.4493
H 1.8709 -0.0425 1.0061
H -0.3994 -1.6460 -2.7157
H 1.2198 2.7621 -0.0019
H -2.0484 -1.7997 -2.0127
S -0.3771 -1.6944 -0.3426
H -0.2062 0.4172 3.2940
H -0.9315 -3.1889 -1.9957
C 1.3312 0.9028 1.0743
O 1.0426 -1.9082 -0.3601
H 1.6757 0.2071 -1.5991
H -0.8507 1.8695 -1.1936